Enthalpies of isomers of C14H20N4O3S, computed (gas phase, 298.15 K, from a machine-learned potential, ±0.3 kcal/mol)

isomer: enthalpy above the lowest of these (kcal/mol)
CCO[C@H]1CCC[C@H]1/C=N/C(=N\O)N(C(C)=O)c1cnsc1: 0.0
CCO[C@H]1CCC[C@H]1/C=N\C(=N/O)N(C(C)=O)c1cnsc1: 3.2
CCO[C@H]1CCC[C@H]1/C=N/C(=N/O)N(C(C)=O)c1cnsc1: 3.3
CCO[C@H]1CCC[C@H]1/C=N\C(=N\O)N(C(C)=O)c1cnsc1: 4.4